Reaction energies (computed, gas phase, 298.15 K, ±0.03 eV)

reaction: type, heat of reaction (eV)
Cc1ccc(-c2ccccc2)[nH]1 + chlorine (ClCl) → Cc1ccc(-c2ccc(Cl)cc2)[nH]1 + hydrogen chloride (Cl): chlorination of the aromatic ring, -1.277